Calculated vibrations (isolated molecules, harmonic):

O=CCC(=O)/C=C(/O)S, C5H6O3S

Frequencies (harmonic, cm-1): 29, 63, 101, 150, 181, 256, 305, 387, 391, 449, 477, 585, 606, 646, 699, 746, 812, 824, 930, 980, 1024, 1064, 1134, 1207, 1224, 1265, 1326, 1406, 1436, 1458, 1556, 1664, 1782, 2168, 2972, 3053, 3143, 3213, 3799
Zero-point energy: 272.2 kJ/mol
Entropy at 298.15 K (vibrations below 60 cm^-1 counted as 60): 408.4 J/(mol K)
Rotational constants (GHz): 3.051, 0.652, 0.574

O=CCC(=O)/C=C(\O)S, C5H6O3S

Frequencies (harmonic, cm-1): 26, 76, 109, 150, 192, 236, 247, 327, 373, 445, 482, 591, 646, 731, 773, 801, 876, 930, 979, 996, 1028, 1066, 1142, 1172, 1233, 1309, 1367, 1407, 1456, 1478, 1627, 1644, 1782, 2718, 2886, 2973, 3056, 3145, 3234
Zero-point energy: 273.4 kJ/mol
Entropy at 298.15 K (vibrations below 60 cm^-1 counted as 60): 407.7 J/(mol K)
Rotational constants (GHz): 3.294, 0.599, 0.538

CC(=O)OCC(=O)C(=O)Cc1ccc(C#N)cc1, C13H11NO4

Frequencies (harmonic, cm-1): 14, 23, 37, 52, 60, 65, 88, 116, 132, 140, 183, 230, 272, 295, 312, 348, 380, 408, 413, 444, 471, 537, 548, 558, 567, 605, 655, 664, 673, 721, 771, 831, 836, 849, 858, 871, 927, 978, 994, 995, 1015, 1036, 1042, 1074, 1122, 1134, 1168, 1201, 1216, 1226, 1268, 1284, 1293, 1311, 1320, 1349, 1404, 1418, 1445, 1457, 1474, 1480, 1488, 1546, 1612, 1658, 1763, 1782, 1806, 2281, 3068, 3079, 3080, 3140, 3144, 3146, 3185, 3188, 3200, 3211, 3216
Zero-point energy: 569.7 kJ/mol
Entropy at 298.15 K (vibrations below 60 cm^-1 counted as 60): 567.4 J/(mol K)
Rotational constants (GHz): 0.600, 0.273, 0.208

COCC(=O)/C=C(/O)Cl, C5H7ClO3

Frequencies (harmonic, cm-1): 32, 51, 98, 119, 167, 188, 231, 308, 347, 373, 438, 485, 563, 609, 633, 720, 849, 945, 1022, 1027, 1128, 1182, 1189, 1213, 1241, 1262, 1284, 1392, 1412, 1476, 1496, 1501, 1519, 1664, 1748, 2994, 3002, 3036, 3060, 3146, 3230, 3817
Zero-point energy: 312.2 kJ/mol
Entropy at 298.15 K (vibrations below 60 cm^-1 counted as 60): 421.7 J/(mol K)
Rotational constants (GHz): 2.936, 0.662, 0.544